Relaxed molecules: calculated positions (Å); atoms in no particular order

atom x y z
Cl1 -0.531 2.864 -1.401
O2 -1.649 0.457 -1.716
H3 1.670 0.819 -1.655
F4 1.469 -1.764 2.106
H5 1.848 -0.399 0.309
C6 -0.217 -0.513 0.920
H7 -1.777 0.292 -0.763
O8 -1.395 -0.208 0.822
H9 -0.499 -2.183 2.206
C10 -0.461 1.086 -1.885
C11 0.854 -0.123 -0.008
H12 0.030 -0.699 3.027
C13 0.742 0.567 -1.156
H14 -0.251 1.127 -2.949
C15 0.164 -1.323 2.143

SMILES: O=C(/C=C\[C@@H](O)Cl)CF


atom x y z
C1 1.264 -1.714 -1.625
H2 -1.312 1.667 2.991
C3 1.990 -1.984 -0.502
N4 -0.556 1.881 2.342
C5 -2.892 -0.180 0.691
C6 0.802 0.181 -0.358
S7 1.846 -0.734 0.659
H8 -0.277 1.948 -0.757
H9 2.603 -2.845 -0.296
H10 -3.744 -0.780 0.486
C11 0.226 1.487 0.096
C12 0.580 -0.470 -1.539
H13 1.219 -2.373 -2.478
C14 -1.926 0.500 0.937
H15 0.997 2.167 0.453
H16 -0.054 -0.069 -2.316
C17 -0.770 1.317 1.216

SMILES: C#CC(=N)Cc1cccs1


atom x y z
H1 -0.199 3.688 0.295
O2 1.714 3.996 -1.308
H3 -1.056 -0.486 2.407
C4 -0.242 1.542 0.463
H5 -2.633 -6.844 0.965
H6 3.699 3.621 -1.792
O7 0.415 -2.017 0.212
C8 1.901 1.573 -1.316
H9 -2.464 -2.476 2.616
C10 -2.453 -4.593 0.740
C11 -2.545 -5.789 0.872
H12 -2.155 -0.491 1.037
H13 1.851 -0.567 -1.140
H14 2.958 5.109 -2.422
H15 -1.075 1.547 1.151
C16 1.409 0.369 -0.830
C17 -1.719 -2.449 1.817
C18 -1.322 -1.024 1.495
C19 0.338 0.334 0.060
H20 2.728 1.569 -2.008
O21 -2.724 -2.557 -0.355
H22 2.551 3.540 -3.153
C23 -2.327 -3.146 0.624
C24 -0.137 -0.986 0.548
C25 0.240 2.749 -0.009
C26 1.314 2.769 -0.902
H27 -0.864 -3.033 2.158
C28 2.796 4.055 -2.222

SMILES: C#CC(=O)CCC(=O)c1ccc(OC)cc1


atom x y z
H1 0.961 0.969 -3.708
H2 -0.757 0.717 -3.412
H3 0.444 -1.278 1.044
C4 -0.453 -0.662 0.928
P5 0.613 -0.390 -1.742
O6 -1.581 -1.373 1.309
H7 0.136 1.914 -2.445
H8 -0.591 -2.546 2.704
C9 2.129 0.339 -0.999
O10 -0.306 2.504 0.047
H11 -1.631 -0.102 -0.835
H12 -2.364 -2.474 2.811
H13 -1.393 -1.094 3.357
C14 -1.466 -1.896 2.618
H15 2.939 0.248 -1.723
C16 -0.625 0.030 -0.438
H17 2.000 1.389 -0.738
C18 0.195 0.942 -2.934
C19 -0.419 1.342 0.333
H20 2.419 -0.223 -0.111
N21 -0.310 0.667 1.526
H22 0.061 0.977 2.410

SMILES: CO[C@@H]1NC(=O)[C@H]1P(C)C